Conformers (computed, isolated molecules, atoms numbered as in the SMILES, hydrogens last, machine-learned potential, ±0.4 kJ/mol):

**OB(O)CC(=S)OCCCl**

conformer  shape                                                                                         ΔE (kJ/mol)
1          H11-O1-B2-O3 2°; O1-B2-O3-H12 -179°; O1-B2-C4-C5 -147°; B2-C4-C5-S6 -59°; C4-C5-O7-C8 -179°   0.0
2          H11-O1-B2-O3 179°; O1-B2-O3-H12 178°; O1-B2-C4-C5 -40°; B2-C4-C5-S6 -111°; C4-C5-O7-C8 -175°  10.2
3          H11-O1-B2-O3 179°; O1-B2-O3-H12 178°; O1-B2-C4-C5 -37°; B2-C4-C5-S6 -105°; C4-C5-O7-C8 -178°  10.8
4          H11-O1-B2-O3 179°; O1-B2-O3-H12 179°; O1-B2-C4-C5 145°; B2-C4-C5-S6 65°; C4-C5-O7-C8 179°     11.2
5          H11-O1-B2-O3 179°; O1-B2-O3-H12 179°; O1-B2-C4-C5 145°; B2-C4-C5-S6 65°; C4-C5-O7-C8 178°     12.6

**O=C(CO)O/N=C/Br**

conformer  shape                                                                                                    ΔE (kJ/mol)
1          O1-C2-C3-O4 0°; C2-C3-O4-H11 0°; O1-C2-O5-N6 -180°; C2-O5-N6-C7 179°; hydrogen bond O4-H···O1 2.06 Å     0.0
2          O1-C2-C3-O4 -1°; C2-C3-O4-H11 2°; O1-C2-O5-N6 -1°; C2-O5-N6-C7 178°; hydrogen bond O4-H···O1 2.10 Å      2.8
3          O1-C2-C3-O4 122°; C2-C3-O4-H11 73°; O1-C2-O5-N6 174°; C2-O5-N6-C7 -176°; hydrogen bond O4-H···N6 2.14 Å  11.3
4          O1-C2-C3-O4 165°; C2-C3-O4-H11 53°; O1-C2-O5-N6 6°; C2-O5-N6-C7 -163°                                    15.9
5          O1-C2-C3-O4 0°; C2-C3-O4-H11 180°; O1-C2-O5-N6 180°; C2-O5-N6-C7 -180°                                   20.2

**O=C(CO)O/N=C\Br**

conformer  shape                                                                                                    ΔE (kJ/mol)
1          O1-C2-C3-O4 -1°; C2-C3-O4-H11 2°; O1-C2-O5-N6 -1°; C2-O5-N6-C7 179°; hydrogen bond O4-H···O1 2.11 Å      0.0
2          O1-C2-C3-O4 0°; C2-C3-O4-H11 1°; O1-C2-O5-N6 -180°; C2-O5-N6-C7 -179°; hydrogen bond O4-H···O1 2.06 Å    0.0
3          O1-C2-C3-O4 -155°; C2-C3-O4-H11 -50°; O1-C2-O5-N6 1°; C2-O5-N6-C7 -179°                                  10.5
4          O1-C2-C3-O4 122°; C2-C3-O4-H11 71°; O1-C2-O5-N6 174°; C2-O5-N6-C7 -176°; hydrogen bond O4-H···N6 2.14 Å  12.4

**C[C@@H](CNc1ccccn1)Oc1ncncn1**

conformer  shape                                                                                                                            ΔE (kJ/mol)
1          C1-C2-C3-N4 178°; C2-C3-N4-C5 172°; C3-N4-C5-C6 165°; C1-C2-O11-C12 81°; C2-O11-C12-N13 178°                                     0.0
2          C1-C2-C3-N4 61°; C2-C3-N4-C5 -175°; C3-N4-C5-C6 -167°; C1-C2-O11-C12 155°; C2-O11-C12-N13 -5°                                    3.5
3          C1-C2-C3-N4 -179°; C2-C3-N4-C5 -177°; C3-N4-C5-C6 -172°; C1-C2-O11-C12 145°; C2-O11-C12-N13 2°; hydrogen bond N4-H···N13 2.27 Å  4.1
4          C1-C2-C3-N4 -66°; C2-C3-N4-C5 -86°; C3-N4-C5-C6 -167°; C1-C2-O11-C12 82°; C2-O11-C12-N13 0°                                      4.2
5          C1-C2-C3-N4 59°; C2-C3-N4-C5 80°; C3-N4-C5-C6 27°; C1-C2-O11-C12 160°; C2-O11-C12-N13 -179°                                      6.4

**CC(=O)N/C(=C/S(C)(=O)=O)C1CC1**

conformer  shape                                                                      ΔE (kJ/mol)
1          C1-C2-N4-C5 178°; C2-N4-C5-C6 4°; C5-C6-S7-C8 154°; N4-C5-C11-C12 -121°    0.0
2          C1-C2-N4-C5 -177°; C2-N4-C5-C6 -4°; C5-C6-S7-C8 -154°; N4-C5-C11-C12 123°  0.1
3          C1-C2-N4-C5 180°; C2-N4-C5-C6 6°; C5-C6-S7-C8 98°; N4-C5-C11-C12 106°      3.3
4          C1-C2-N4-C5 179°; C2-N4-C5-C6 7°; C5-C6-S7-C8 89°; N4-C5-C11-C12 99°       3.4
5          C1-C2-N4-C5 9°; C2-N4-C5-C6 31°; C5-C6-S7-C8 71°; N4-C5-C11-C12 -11°       12.1

**CC(=O)N/C(=C\S(C)(=O)=O)C1CC1**

conformer  shape                                                                                                        ΔE (kJ/mol)
1          C1-C2-N4-C5 -176°; C2-N4-C5-C6 -174°; C5-C6-S7-C8 101°; N4-C5-C11-C12 82°; hydrogen bond N4-H···O10 1.87 Å   0.0
2          C1-C2-N4-C5 178°; C2-N4-C5-C6 177°; C5-C6-S7-C8 -104°; N4-C5-C11-C12 92°; hydrogen bond N4-H···O10 1.85 Å    0.5
3          C1-C2-N4-C5 178°; C2-N4-C5-C6 -179°; C5-C6-S7-C8 106°; N4-C5-C11-C12 -160°; hydrogen bond N4-H···O10 1.85 Å  0.6
4          C1-C2-N4-C5 8°; C2-N4-C5-C6 -166°; C5-C6-S7-C8 86°; N4-C5-C11-C12 73°; hydrogen bond N4-H···O9 1.94 Å        21.9
5          C1-C2-N4-C5 9°; C2-N4-C5-C6 -164°; C5-C6-S7-C8 83°; N4-C5-C11-C12 139°; hydrogen bond N4-H···O10 1.96 Å      22.0